**Computed enthalpies of isomers (gas phase, 298.15 K)**

C7H11N3O2S (±0.02 eV):

isomer,ΔH relative to the lowest isomer listed (eV)
NS(=O)(=O)c1nc2c([nH]1)CCCC2,0.000
NCNS(=O)(=O)c1cccc(N)c1,0.291
CN(C)c1ncc(S(C)(=O)=O)cn1,0.649
CN(C)c1nccc(S(C)(=O)=O)n1,0.717
CN(C)c1ccnc(S(C)(=O)=O)n1,0.840
COc1[nH]nc([C@@H](N)S)c1C(C)=O,1.055
CN(C)c1cnc(S(C)(=O)=O)cn1,1.089
CN(C)c1cnc(S(C)(=O)=O)nc1,1.367
O=S(=O)(c1ccn[nH]1)[C@@H]1CCNC1,1.426
O=S(=O)(N[C@@H]1CCN1)c1cc[nH]c1,1.612
CN(C)c1ccc(S(C)(=O)=O)nn1,1.877
CN(C)c1ccnnc1S(C)(=O)=O,2.186

C11H12FN7S (±0.013 eV):

isomer,ΔH relative to the lowest isomer listed (eV)
CSCc1cc(F)c(NN)nc1/C=N/c1ccnnn1,0.000
CSCc1cc(F)c(NN)nc1/C=N\c1ccnnn1,0.067

C8H11BrO (±0.009 eV):

isomer,ΔH relative to the lowest isomer listed (eV)
O=C[C@@H](Br)/C=C/C1CCC1,0.000
O=C[C@@H](Br)/C=C\C1CCC1,0.047

C8H14O2 (±0.009 eV):

isomer,ΔH relative to the lowest isomer listed (eV)
CC(=O)[C@@H]1CCC[C@H](O)C1,0.000
CC(=O)[C@@H]1CCC[C@@H](O)C1,0.003

C15H23BN4O4 (±0.015 eV):

isomer,ΔH relative to the lowest isomer listed (eV)
C#C[C@@]12O[C@@H](NO)C[C@H]1CCCCC[C@@H]2Nc1cnc(B(O)O)[nH]1,0.000
C#C[C@@]12O[C@@H](NO)C[C@@H]1CCCCC[C@H]2Nc1cnc(B(O)O)[nH]1,0.059
C#C[C@@]12O[C@@H](NO)C[C@@H]1CCCCC[C@@H]2Nc1cnc(B(O)O)[nH]1,0.094
C#C[C@@]12O[C@H](NO)C[C@@H]1CCCCC[C@@H]2Nc1cnc(B(O)O)[nH]1,0.161

C5H9BO4 (±0.009 eV):

isomer,ΔH relative to the lowest isomer listed (eV)
OB(O)[C@@H](O)/C=C/[C@H]1CO1,0.000
OB(O)[C@@H](O)/C=C\[C@H]1CO1,0.020
OB(O)[C@@H](O)/C=C/[C@@H]1CO1,0.049
OB(O)[C@@H](O)/C=C\[C@@H]1CO1,0.060